## Reaction enthalpies from bond strengths (computed, gas phase, 298.15 K, bond dissociation enthalpies in kJ/mol, ±2 kJ/mol)

CS(=O)(=O)C=CO + ClCl (chlorine) -> O=S(=O)(C=CO)CCl + Cl (hydrogen chloride): ΔH -97.1 kJ/mol
  broken: C-H in CS(=O)(=O)C=CO 434.4, Cl-Cl in ClCl (chlorine) 242.0
  formed: C-Cl in O=S(=O)(C=CO)CCl 342.4, H-Cl in Cl (hydrogen chloride) 431.1